## Addition of hydrogen cyanide to the carbonyl group with C#N by substituent (calculated, gas phase, 298.15 K, from a machine-learned potential, ±2 kJ/mol)

substituent      molecule             product                  reaction enthalpy (kJ/mol)
chloro           O=C(CCl)COO          N#CC(O)(CCl)COO          -46
cyclopropyl      O=C(COO)CC1CC1       N#CC(O)(COO)CC1CC1       -46
methylsulfonyl   CS(=O)(=O)CC(=O)COO  CS(=O)(=O)CC(O)(C#N)COO  -39
H                CC(=O)COO            CC(O)(C#N)COO            -44
vinyl            C=CCC(=O)COO         C=CCC(O)(C#N)COO         -49
phenyl           O=C(COO)Cc1ccccc1    N#CC(O)(COO)Cc1ccccc1    -46
trifluoromethyl  O=C(COO)CC(F)(F)F    N#CC(O)(COO)CC(F)(F)F    -39
isopropyl        CC(C)CC(=O)COO       CC(C)CC(O)(C#N)COO       -40